Computed vibrations (isolated molecules, harmonic)

COC(=O)c1coc(C(N)=O)n1, C6H6N2O4:

Harmonic vibrations (cm^-1): 46, 65, 95, 103, 149, 173, 206, 251, 290, 321, 328, 434, 456, 573, 581, 620, 674, 680, 782, 799, 820, 852, 965, 973, 1041, 1103, 1159, 1178, 1186, 1220, 1249, 1321, 1363, 1429, 1480, 1497, 1507, 1584, 1618, 1621, 1783, 1789, 3069, 3152, 3187, 3310, 3601, 3746
Zero-point energy: 338 kJ/mol
Entropy at 298.15 K (vibrations below 60 cm^-1 counted as 60): 443.5 J/(mol K)
Rotational constants (GHz): 2.403, 0.494, 0.411

COC(=O)c1coc(F)n1, C5H4FNO3:

Harmonic vibrations (cm^-1): 61, 108, 128, 152, 210, 313, 354, 377, 425, 552, 618, 715, 736, 772, 824, 824, 961, 1007, 1036, 1136, 1176, 1186, 1227, 1285, 1381, 1409, 1481, 1497, 1507, 1631, 1690, 1780, 3070, 3153, 3188, 3319
Zero-point energy: 247 kJ/mol
Entropy at 298.15 K (vibrations below 60 cm^-1 counted as 60): 388.9 J/(mol K)
Rotational constants (GHz): 3.709, 0.764, 0.636

COC(=O)c1coc(N(C)C)n1, C7H10N2O3:

Harmonic vibrations (cm^-1): 47, 68, 99, 106, 141, 159, 172, 190, 236, 241, 323, 332, 360, 417, 463, 559, 608, 660, 740, 766, 813, 819, 926, 967, 1014, 1042, 1090, 1126, 1136, 1172, 1182, 1186, 1217, 1238, 1277, 1314, 1383, 1426, 1452, 1473, 1480, 1496, 1496, 1506, 1508, 1511, 1524, 1626, 1679, 1774, 3004, 3011, 3065, 3108, 3111, 3146, 3166, 3167, 3181, 3314
Zero-point energy: 459 kJ/mol
Entropy at 298.15 K (vibrations below 60 cm^-1 counted as 60): 459.6 J/(mol K)
Rotational constants (GHz): 2.336, 0.495, 0.413

COC(=O)c1coc(OC)n1, C6H7NO4:

Harmonic vibrations (cm^-1): 54, 104, 108, 122, 153, 164, 218, 236, 328, 359, 378, 481, 540, 614, 740, 741, 774, 820, 822, 958, 995, 1041, 1072, 1144, 1176, 1186, 1192, 1223, 1230, 1286, 1379, 1411, 1479, 1481, 1496, 1497, 1507, 1511, 1627, 1674, 1777, 3066, 3066, 3148, 3149, 3183, 3188, 3315
Zero-point energy: 354 kJ/mol
Entropy at 298.15 K (vibrations below 60 cm^-1 counted as 60): 425.3 J/(mol K)
Rotational constants (GHz): 2.486, 0.642, 0.514